**Bond lengths and angles, computed (gas phase, atoms numbered as in the SMILES, hydrogens last)**

Clc1cccc2c1CC[C@@H]2CNc1cnccn1

| bond | length (Å) |
| --- | --- |
| Cl1-C2 | 1.732 |
| C2:C3 | 1.391 |
| C3:C4 | 1.392 |
| C4:C5 | 1.393 |
| C5:C6 | 1.389 |
| C6:C7 | 1.395 |
| C7-C8 | 1.502 |
| C8-C9 | 1.542 |
| C9-C10 | 1.545 |
| C10-C11 | 1.535 |
| C11-N12 | 1.448 |
| N12-C13 | 1.366 |
| C13:C14 | 1.417 |
| C14:N15 | 1.316 |
| N15:C16 | 1.346 |
| C16:C17 | 1.379 |
| C17:N18 | 1.341 |
| C7:C2 | 1.387 |
| N18:C13 | 1.330 |
| C10-C6 | 1.509 |

| angle | value (degrees) |
| --- | --- |
| Cl1-C2-C3 | 119.7 |
| Cl1-C2-C7 | 119.7 |
| C3-C2-C7 | 120.7 |
| C2-C3-C4 | 119.5 |
| C3-C4-C5 | 120.7 |
| C4-C5-C6 | 119.0 |
| C5-C6-C7 | 121.0 |
| C5-C6-C10 | 128.4 |
| C7-C6-C10 | 110.4 |
| C6-C7-C8 | 111.5 |
| C6-C7-C2 | 119.2 |
| C8-C7-C2 | 129.3 |
| C7-C8-C9 | 103.1 |
| C8-C9-C10 | 106.6 |

c1cnc(Oc2cc[nH]c2)nc1

| bond | length (Å) |
| --- | --- |
| C1:C2 | 1.392 |
| C2:N3 | 1.326 |
| N3:C4 | 1.337 |
| C4-O5 | 1.336 |
| O5-C6 | 1.376 |
| C6:C7 | 1.417 |
| C7:C8 | 1.371 |
| C8:N9 | 1.364 |
| N9:C10 | 1.374 |
| C4:N11 | 1.326 |
| N11:C12 | 1.338 |
| C12:C1 | 1.380 |
| C10:C6 | 1.376 |

| angle | value (degrees) |
| --- | --- |
| C2-C1-C12 | 116.0 |
| C1-C2-N3 | 122.9 |
| C2-N3-C4 | 115.4 |
| N3-C4-O5 | 112.2 |
| N3-C4-N11 | 127.5 |
| O5-C4-N11 | 120.3 |
| C4-O5-C6 | 123.7 |
| O5-C6-C7 | 118.5 |
| O5-C6-C10 | 132.7 |
| C7-C6-C10 | 108.8 |
| C6-C7-C8 | 106.6 |
| C7-C8-N9 | 107.9 |
| C8-N9-C10 | 110.7 |
| N9-C10-C6 | 106.0 |

C=C[C@@H](Br)CC[SiH3]

| bond | length (Å) |
| --- | --- |
| C1=C2 | 1.332 |
| C2-C3 | 1.487 |
| C3-Br4 | 1.970 |
| C3-C5 | 1.521 |
| C5-C6 | 1.531 |
| C6-Si7 | 1.871 |

| angle | value (degrees) |
| --- | --- |
| C1-C2-C3 | 123.3 |
| C2-C3-Br4 | 108.2 |
| C2-C3-C5 | 113.8 |
| Br4-C3-C5 | 108.5 |
| C3-C5-C6 | 111.4 |
| C5-C6-Si7 | 112.8 |

CC(C)(C)[C@@H]1CCc2cnccc21

| bond | length (Å) |
| --- | --- |
| C1-C2 | 1.529 |
| C2-C3 | 1.528 |
| C2-C4 | 1.528 |
| C2-C5 | 1.552 |
| C5-C6 | 1.551 |
| C6-C7 | 1.542 |
| C7-C8 | 1.503 |
| C8:C9 | 1.387 |
| C9:N10 | 1.337 |
| N10:C11 | 1.336 |
| C11:C12 | 1.392 |
| C12:C13 | 1.389 |
| C13-C5 | 1.512 |
| C13:C8 | 1.392 |

| angle | value (degrees) |
| --- | --- |
| C1-C2-C3 | 107.9 |
| C1-C2-C4 | 109.5 |
| C1-C2-C5 | 108.7 |
| C3-C2-C4 | 108.8 |
| C3-C2-C5 | 110.2 |
| C4-C2-C5 | 111.7 |
| C2-C5-C6 | 114.4 |
| C2-C5-C13 | 114.5 |
| C6-C5-C13 | 101.7 |
| C5-C6-C7 | 106.8 |
| C6-C7-C8 | 102.6 |
| C7-C8-C9 | 129.5 |
| C7-C8-C13 | 111.1 |
| C9-C8-C13 | 119.4 |

CP(C)c1nncnc1CCCc1ccccc1

| bond | length (Å) |
| --- | --- |
| C1-P2 | 1.827 |
| P2-C3 | 1.843 |
| P2-C4 | 1.841 |
| C4:N5 | 1.331 |
| N5:N6 | 1.336 |
| N6:C7 | 1.325 |
| C7:N8 | 1.336 |
| N8:C9 | 1.325 |
| C9-C10 | 1.503 |
| C10-C11 | 1.533 |
| C11-C12 | 1.531 |
| C12-C13 | 1.507 |
| C13:C14 | 1.398 |
| C14:C15 | 1.388 |
| C15:C16 | 1.393 |
| C16:C17 | 1.388 |
| C17:C18 | 1.393 |
| C9:C4 | 1.415 |
| C18:C13 | 1.393 |

| angle | value (degrees) |
| --- | --- |
| C1-P2-C3 | 99.9 |
| C1-P2-C4 | 100.1 |
| C3-P2-C4 | 97.3 |
| P2-C4-N5 | 117.8 |
| P2-C4-C9 | 121.6 |
| N5-C4-C9 | 120.6 |
| C4-N5-N6 | 119.6 |
| N5-N6-C7 | 117.4 |
| N6-C7-N8 | 127.0 |
| C7-N8-C9 | 115.6 |
| N8-C9-C10 | 116.8 |
| N8-C9-C4 | 119.6 |
| C10-C9-C4 | 123.6 |
| C9-C10-C11 | 112.9 |

COc1ccc(-c2cccnc2S)cc1

| bond | length (Å) |
| --- | --- |
| C1-O2 | 1.415 |
| O2-C3 | 1.358 |
| C3:C4 | 1.392 |
| C4:C5 | 1.393 |
| C5:C6 | 1.391 |
| C6-C7 | 1.479 |
| C7:C8 | 1.391 |
| C8:C9 | 1.389 |
| C9:C10 | 1.386 |
| C10:N11 | 1.336 |
| N11:C12 | 1.332 |
| C12-S13 | 1.768 |
| C6:C14 | 1.400 |
| C14:C15 | 1.382 |
| C15:C3 | 1.396 |
| C12:C7 | 1.407 |

| angle | value (degrees) |
| --- | --- |
| C1-O2-C3 | 116.9 |
| O2-C3-C4 | 124.5 |
| O2-C3-C15 | 115.8 |
| C4-C3-C15 | 119.8 |
| C3-C4-C5 | 119.6 |
| C4-C5-C6 | 121.4 |
| C5-C6-C7 | 121.7 |
| C5-C6-C14 | 118.2 |
| C7-C6-C14 | 120.1 |
| C6-C7-C8 | 120.5 |
| C6-C7-C12 | 122.9 |
| C8-C7-C12 | 116.7 |
| C7-C8-C9 | 120.2 |
| C8-C9-C10 | 118.0 |